Tautomers (calculated, isolated molecules, 298.15 K, from a machine-learned potential, ±0.02 eV)

| tautomer A | tautomer B | ΔH (A to B) (eV) | ΔG (A to B) (eV) |
| --- | --- | --- | --- |
| CS(=O)(=O)CC=CC(=O)CN | CS(=O)(=O)CC=CC(O)C=N | 0.428 | 0.446 |
| CS(=O)(=O)CC=CC(=O)CN | CS(=O)(=O)CC=CC(O)=CN | 0.187 | 0.195 |